Computed heats of reaction (isolated molecules, 298.15 K, machine-learned potential, ±0.7 kcal/mol)

| reaction | ΔH (kcal/mol) | ΔG (kcal/mol) |
| --- | --- | --- |
| O=CC1CCC(c2ccc(F)cc2)C1=O + CO = COC1(O)C(C=O)CCC1c1ccc(F)cc1 | -9.2 | 4.2 |
| O=CC1CCC(c2ccc(F)cc2)C1=O + C#N = N#CC1(O)C(C=O)CCC1c1ccc(F)cc1 | -10.5 | 0.7 |
| O=CC1CCCC1=O + [H][H] = O=CC1CCCC1O | -13.5 | -4.7 |
| O=CC1CCCC1=O + C = C=O + CC1CCCC1=O | 9.6 | 8.3 |
| C#CC1CC(C#N)CCC1=O + C = C#C + CC1CC(C#N)CCC1=O | 3.9 | 4.1 |
| C#CC1CC(C#N)CCC1=O + NO = C#CC1CC(C#N)CCC1=NO + O | -12.0 | -10.3 |